Relaxed molecules: computed positions (Å); atoms in the order of the SMILES, hydrogens last

O=[N+]([O-])c1ccc([C@H]2COOO2)cc1

Bonds of each atom but hydrogen, with their lengths:
O1: N2 1.222
N2: O1 1.222, O3 1.222, C4 1.469
O3: N2 1.222
C4: N2 1.469, C5 1.388, C14 1.384
C5: C4 1.388, C6 1.387, H15 1.078
C6: C5 1.387, C7 1.397, H16 1.080
C7: C6 1.397, C8 1.501, C13 1.391
C8: C7 1.501, C9 1.551, O12 1.430, H17 1.091
C9: C8 1.551, O10 1.414, H18 1.089, H19 1.087
O10: C9 1.414, O11 1.430
O11: O10 1.430, O12 1.446
O12: C8 1.430, O11 1.446
C13: C7 1.391, C14 1.389, H20 1.082
C14: C4 1.384, C13 1.389, H21 1.078

O1: at (2.846, 3.331, 0.295)
N2: at (3.061, 2.129, 0.343)
O3: at (4.151, 1.622, 0.562)
C4: at (1.923, 1.226, 0.123)
C5: at (0.667, 1.774, -0.095)
C6: at (-0.404, 0.916, -0.296)
C7: at (-0.210, -0.467, -0.280)
C8: at (-1.381, -1.390, -0.450)
C9: at (-2.409, -1.340, 0.710)
O10: at (-3.494, -0.619, 0.159)
O11: at (-3.510, -1.160, -1.165)
O12: at (-2.141, -0.940, -1.574)
C13: at (1.064, -0.986, -0.071)
C14: at (2.146, -0.140, 0.138)
H15: at (0.546, 2.845, -0.105)
H16: at (-1.392, 1.312, -0.477)
H17: at (-1.047, -2.416, -0.609)
H18: at (-2.720, -2.344, 0.994)
H19: at (-2.055, -0.779, 1.571)
H20: at (1.217, -2.057, -0.075)
H21: at (3.142, -0.518, 0.304)

COc1ccc([C@H](N[N+](=O)[O-])C(=O)O)cc1

Bonds of each atom but hydrogen, with their lengths:
C1: O2 1.417, H17 1.091, H18 1.091, H19 1.083
O2: C1 1.417, C3 1.355
C3: O2 1.355, C4 1.393, C16 1.397
C4: C3 1.393, C5 1.394, H20 1.077
C5: C4 1.394, C6 1.389, H21 1.082
C6: C5 1.389, C7 1.510, C15 1.397
C7: C6 1.510, N8 1.452, C12 1.521, H22 1.086
N8: C7 1.452, N9 1.391, H23 1.012
N9: N8 1.391, O10 1.218, O11 1.214
O10: N9 1.218
O11: N9 1.214
C12: C7 1.521, O13 1.202, O14 1.337
O13: C12 1.202
O14: C12 1.337, H24 0.965
C15: C6 1.397, C16 1.383, H25 1.081
C16: C3 1.397, C15 1.383, H26 1.080

C1: at (-2.177, -3.818, 0.919)
O2: at (-0.832, -3.613, 0.522)
C3: at (-0.442, -2.334, 0.303)
C4: at (-1.275, -1.225, 0.429)
C5: at (-0.766, 0.047, 0.171)
C6: at (0.559, 0.225, -0.204)
C7: at (1.113, 1.607, -0.453)
N8: at (1.276, 2.271, 0.828)
N9: at (1.675, 3.602, 0.764)
O10: at (2.273, 3.945, -0.240)
O11: at (1.433, 4.280, 1.742)
C12: at (0.177, 2.386, -1.365)
O13: at (-0.693, 3.118, -0.974)
O14: at (0.413, 2.114, -2.653)
C15: at (1.384, -0.896, -0.323)
C16: at (0.892, -2.164, -0.075)
H17: at (-2.387, -3.315, 1.864)
H18: at (-2.871, -3.466, 0.155)
H19: at (-2.289, -4.888, 1.046)
H20: at (-2.308, -1.332, 0.716)
H21: at (-1.424, 0.902, 0.254)
H22: at (2.084, 1.538, -0.935)
H23: at (0.484, 2.218, 1.456)
H24: at (-0.237, 2.607, -3.169)
H25: at (2.418, -0.771, -0.612)
H26: at (1.520, -3.038, -0.167)

CC(=O)N/C=C(/C)C(F)F

Bonds of each atom but hydrogen, with their lengths:
C1: C2 1.506, H11 1.085, H12 1.089, H13 1.088
C2: C1 1.506, O3 1.214, N4 1.376
O3: C2 1.214
N4: C2 1.376, C5 1.387, H14 1.002
C5: N4 1.387, C6 1.340, H15 1.081
C6: C5 1.340, C7 1.501, C8 1.491
C7: C6 1.501, H16 1.092, H17 1.089, H18 1.087
C8: C6 1.491, F9 1.368, F10 1.363, H19 1.091
F9: C8 1.368
F10: C8 1.363

C1: at (-2.656, 1.646, 1.356)
C2: at (-1.637, 1.537, 0.252)
O3: at (-1.565, 2.340, -0.656)
N4: at (-0.776, 0.470, 0.364)
C5: at (0.231, 0.257, -0.566)
C6: at (1.158, -0.710, -0.576)
C7: at (2.169, -0.794, -1.682)
C8: at (1.316, -1.771, 0.459)
F9: at (0.420, -1.659, 1.487)
F10: at (1.114, -3.003, -0.089)
H11: at (-3.600, 1.963, 0.924)
H12: at (-2.327, 2.415, 2.054)
H13: at (-2.792, 0.714, 1.900)
H14: at (-0.883, -0.170, 1.128)
H15: at (0.216, 0.994, -1.356)
H16: at (3.187, -0.745, -1.291)
H17: at (2.075, -1.732, -2.228)
H18: at (2.037, 0.027, -2.382)
H19: at (2.312, -1.779, 0.904)

OCc1cc(-c2ccncc2)no1

Bonds of each atom but hydrogen, with their lengths:
O1: C2 1.410, H14 0.959
C2: O1 1.410, C3 1.492, H15 1.092, H16 1.089
C3: C2 1.492, C4 1.353, O13 1.343
C4: C3 1.353, C5 1.425, H17 1.074
C5: C4 1.425, C6 1.467, N12 1.314
C6: C5 1.467, C7 1.394, C11 1.391
C7: C6 1.394, C8 1.385, H18 1.080
C8: C7 1.385, N9 1.338, H19 1.083
N9: C8 1.338, C10 1.335
C10: N9 1.335, C11 1.390, H20 1.081
C11: C6 1.391, C10 1.390, H21 1.081
N12: C5 1.314, O13 1.390
O13: C3 1.343, N12 1.390

O1: at (-0.850, 2.515, 3.296)
C2: at (-1.814, 1.567, 2.896)
C3: at (-1.369, 0.800, 1.696)
C4: at (-0.178, 0.681, 1.065)
C5: at (-0.457, -0.213, -0.009)
C6: at (0.457, -0.720, -1.039)
C7: at (0.075, -1.744, -1.905)
C8: at (0.978, -2.180, -2.861)
N9: at (2.210, -1.680, -3.013)
C10: at (2.565, -0.701, -2.178)
C11: at (1.735, -0.191, -1.186)
N12: at (-1.716, -0.588, -0.008)
O13: at (-2.301, 0.059, 1.074)
H14: at (-0.806, 3.201, 2.627)
H15: at (-2.784, 2.024, 2.690)
H16: at (-1.944, 0.888, 3.737)
H17: at (0.753, 1.139, 1.342)
H18: at (-0.906, -2.188, -1.826)
H19: at (0.703, -2.974, -3.544)
H20: at (3.562, -0.303, -2.308)
H21: at (2.088, 0.608, -0.549)